# Proton affinities (computed, gas phase, 298.15 K, from a machine-learned potential, ±0.5 kcal/mol)

## CCCOC1(C)OC1(C)NS(=O)(=O)c1ccccc1

ion formed,atom,proton affinity (kcal/mol)
CCC[OH+]C1(C)OC1(C)NS(=O)(=O)c1ccccc1,O,209.9
CCCOC1(C)OC1(C)NS(=O)(=[OH+])c1ccccc1,O,201.9

## CC(=O)c1nc(C=O)cc(S(C)(=O)=O)n1

ion formed,atom,proton affinity (kcal/mol)
CC(=O)c1nc(S(C)(=O)=O)cc(C=O)[nH+]1,N,207.3
CC(=O)c1nc(C=O)cc(S(C)(=O)=O)[nH+]1,N,207.1
CC(=[OH+])c1nc(C=O)cc(S(C)(=O)=O)n1,O,196.3
CC(=O)c1nc(C=O)cc(S(C)(=O)=[OH+])n1,O,191.8
CC(=O)c1nc(C=[OH+])cc(S(C)(=O)=O)n1,O,186.4

## OB(O)n1cnnn1

ion formed,atom,proton affinity (kcal/mol)
OB(O)n1c[nH+]nn1,N,206.3
OB(O)n1cn[nH+]n1,N,203.8
OB(O)n1cnn[nH+]1,N,193.7

## C=CC(OC(C)=O)C(C)C

ion formed,atom,proton affinity (kcal/mol)
C=CC(OC(C)=[OH+])C(C)C,O,203.8
C=CC([OH+]C(C)=O)C(C)C,O,186.4

## O=C(CC(F)F)SCB(O)O

ion formed,atom,proton affinity (kcal/mol)
OB(O)CSC(=[OH+])CC(F)F,O,193.8
O=C(CC(F)F)[SH+]CB(O)O,S,188.6

## CON1CCC(N)C1

ion formed,atom,proton affinity (kcal/mol)
CON1CCC([NH3+])C1,N,229.0
CO[NH+]1CCC(N)C1,N,228.0